Heats of reaction, calculated (gas phase, 298.15 K, ±0.03 eV)

reaction: type | ΔH (eV) | ΔG (eV)
N#CCN=CCCO + methane, C = CC=NCC#N + ethanol, CCO: exchange of groups with methane | 0.191 | 0.069
N#CCN=CCCO + chlorine, ClCl = N#CCN=CCC(O)Cl + hydrogen chloride, Cl: chlorination of a saturated carbon | -1.356 | -1.350
N#CCN=CCCc1ccccc1 + nitric acid, O[N+](=O)[O-] = N#CCN=CCCc1ccccc1[N+](=O)[O-] + water, O: nitration of the aromatic ring with nitric acid | -1.268 | -1.172
N#CCN=CCCc1ccccc1 + chlorine, ClCl = N#CCN=CCCc1cccc(Cl)c1 + hydrogen chloride, Cl: chlorination of the aromatic ring | -1.279 | -1.235
N#CCN=CCc1ccccc1 + methane, C = C=NCC#N + ethylbenzene, CCc1ccccc1: exchange of groups with methane | 0.386 | 0.278
N#CCN=CCc1ccccc1 + water, O = NC(=O)CN=CCc1ccccc1: addition of water to the C≡N bond | -0.957 | -0.471
NC(=O)CC=NCC(N)=O + water, O = ammonia, N + NC(=O)CC=NCC(=O)O: hydrolysis of the C(=O)-N bond | 0.092 | 0.100
NC(=O)CC=NCC(N)=O + methane, C = CCC=NCC(N)=O + formamide, NC=O: exchange of groups with methane | 0.352 | 0.225
NC(=O)CC=NCCO + methane, C = ethanol, CCO + CN=CCC(N)=O: exchange of groups with methane | 0.219 | 0.111
NC(=O)CC=NCCO + chlorine, ClCl = NC(=O)CC=NC(Cl)CO + hydrogen chloride, Cl: chlorination of a saturated carbon | -1.250 | -1.257
NC(=O)CC=NCCl + chlorine, ClCl = NC(=O)CC=NC(Cl)Cl + hydrogen chloride, Cl: chlorination of a saturated carbon | -1.158 | -1.149
NC(=O)CC=NCCl + methane, C = acetamide, CC(N)=O + CC=NCCl: exchange of groups with methane | 0.117 | -0.045
NC(=O)CC=NCF + water, O = ammonia, N + O=C(O)CC=NCF: hydrolysis of the C(=O)-N bond | 0.103 | 0.118
NC(=O)CC=NCF + chlorine, ClCl = NC(=O)CC=NC(F)Cl + hydrogen chloride, Cl: chlorination of a saturated carbon | -1.247 | -1.216
NC(=O)CC=NCO + methane, C = acetamide, CC(N)=O + CC=NCO: exchange of groups with methane | 0.109 | -0.046
NC(=O)CC=NCO = NC(=O)CC=NC=O + hydrogen, [H][H]: loss of hydrogen from the alcohol | 0.521 | 0.183